Isomers, computed (isolated molecules, 298.15 K, ±1 kJ/mol):

C11H23NSi:

isomer: enthalpy above the lowest of these (kJ/mol)
C=CC[Si](C)(C)[C@H]1CC[C@@H](NC)C1: 0
C=CC[Si](C)(C)[C@H]1CC[C@H](NC)C1: 3

C14H27N2OP:

CP(C)[C@H]1CNC[C@H]2CCCCCC[C@@]21/C=N/O: 0
CP(C)[C@H]1CNC[C@H]2CCCCCC[C@]21/C=N/O: 8
CP(C)[C@H]1CNC[C@H]2CCCCCC[C@@]21/C=N\O: 13
CP(C)[C@H]1CNC[C@@H]2CCCCCC[C@]21/C=N/O: 4

C6H12Si:

[SiH3][C@H]1[C@@H]2CCC[C@H]12: 0
[SiH3][C@@H]1[C@@H]2CCC[C@H]12: 10